# Calculated reaction enthalpies from bond strengths (gas phase, 298.15 K, bond dissociation enthalpies in kcal/mol, from a machine-learned potential, ±0.5 kcal/mol)

O=CCCCCC[N+](=O)[O-] + [H][H] → CCCCC=O + C[N+](=O)[O-]
Broken: C-C in O=CCCCCC[N+](=O)[O-] 91.2, H-H in [H][H] 104.1
Formed: C-H in CCCCC=O 101.5, C-H in C[N+](=O)[O-] 101.0
ΔH = 195.3 - 202.5 = -7.2 kcal/mol

NCCCc1cccc(N)c1 + F → Nc1cccc(CCCF)c1 + N
Broken: C-N in NCCCc1cccc(N)c1 86.1, F-H in F 136.3
Formed: C-F in Nc1cccc(CCCF)c1 113.9, N-H in N 107.2
ΔH = 222.4 - 221.1 = 1.3 kcal/mol

COC1OCOO1 + [H][H] → C + OC1OCOO1
Broken: C-O in COC1OCOO1 89.2, H-H in [H][H] 104.1
Formed: C-H in C 104.7, O-H in OC1OCOO1 113.3
ΔH = 193.3 - 218.0 = -24.7 kcal/mol

Cc1ccc(C=CC(O)P(C)C)cc1 + N → CP(C)C(O)C=CN + Cc1ccccc1
Broken: C-C in Cc1ccc(C=CC(O)P(C)C)cc1 117.3, N-H in N 107.2
Formed: C-N in CP(C)C(O)C=CN 102.6, C-H in Cc1ccccc1 112.9
ΔH = 224.5 - 215.5 = 9.0 kcal/mol